Computed bond dissociation enthalpy by substituent (isolated molecules, 298.15 K, ±0.02 eV)

substituent	molecule	product	bond dissociation enthalpy (eV)
mercapto	FC(F)(F)c1ccc2nc(S)[nH]c2c1	FC(F)(F)c1ccc2c(c1)[N]C(S)=N2 + [H]	4.130
fluoro	Fc1nc2ccc(C(F)(F)F)cc2[nH]1	FC1=Nc2ccc(C(F)(F)F)cc2[N]1 + [H]	4.238
chloro	FC(F)(F)c1ccc2nc(Cl)[nH]c2c1	FC(F)(F)c1ccc2c(c1)[N]C(Cl)=N2 + [H]	4.320
isopropyl	CC(C)c1nc2ccc(C(F)(F)F)cc2[nH]1	CC(C)C1=Nc2ccc(C(F)(F)F)cc2[N]1 + [H]	4.343
methyl	Cc1nc2ccc(C(F)(F)F)cc2[nH]1	CC1=Nc2ccc(C(F)(F)F)cc2[N]1 + [H]	4.348
cyano	N#Cc1nc2ccc(C(F)(F)F)cc2[nH]1	N#CC1=Nc2ccc(C(F)(F)F)cc2[N]1 + [H]	4.429
trifluoromethyl	FC(F)(F)c1ccc2nc(C(F)(F)F)[nH]c2c1	FC(F)(F)C1=Nc2ccc(C(F)(F)F)cc2[N]1 + [H]	4.492
methoxycarbonyl	COC(=O)c1nc2ccc(C(F)(F)F)cc2[nH]1	COC(=O)C1=Nc2ccc(C(F)(F)F)cc2[N]1 + [H]	4.639

substituent	molecule	product	bond dissociation enthalpy (eV)
cyano	CN(CC#N)C(=O)CO	C[N]C(=O)CO + [CH2]C#N	3.497
methylthio	CSCN(C)C(=O)CO	[CH2]SC + C[N]C(=O)CO	3.689
amino	CN(CN)C(=O)CO	C[N]C(=O)CO + [CH2]N	3.763
carbamoyl	CN(CC(N)=O)C(=O)CO	C[N]C(=O)CO + [CH2]C(N)=O	3.877
methyl	CCN(C)C(=O)CO	[CH2]C + C[N]C(=O)CO	3.948
methoxy	COCN(C)C(=O)CO	[CH2]OC + C[N]C(=O)CO	3.972
acetoxy	CC(=O)OCN(C)C(=O)CO	[CH2]OC(C)=O + C[N]C(=O)CO	4.025
fluoro	CN(CF)C(=O)CO	C[N]C(=O)CO + [CH2]F	4.179

substituent	molecule	product	bond dissociation enthalpy (eV)
chloro	NN1CCC(Cl)CC1	NN1[CH]CC(Cl)CC1 + [H]	4.018
methylthio	CSC1CCN(N)CC1	CSC1C[CH]N(N)CC1 + [H]	4.020
ethynyl	C#CC1CCN(N)CC1	C#CC1C[CH]N(N)CC1 + [H]	4.020
tert-butyl	CC(C)(C)C1CCN(N)CC1	CC(C)(C)C1C[CH]N(N)CC1 + [H]	4.023
methyl	CC1CCN(N)CC1	CC1C[CH]N(N)CC1 + [H]	4.023
H	NN1CCCCC1	NN1[CH]CCCC1 + [H]	4.024
carboxy	NN1CCC(C(=O)O)CC1	NN1[CH]CC(C(=O)O)CC1 + [H]	4.027
methylsulfonyl	CS(=O)(=O)C1CCN(N)CC1	CS(=O)(=O)C1C[CH]N(N)CC1 + [H]	4.029